Electron affinities of radicals (computed, gas phase, 298.15 K, machine-learned potential, ±0.5 kcal/mol):

radical: anion | electron affinity (kcal/mol)
NCOC(=O)[C](O)S: NCOC(=O)[C-](O)S | 35.4
NCOC(=O)C(O)[S]: NCOC(=O)C(O)[S-] | 62.7
CC(CC[NH])CS(C)(=O)=O: CC(CC[NH-])CS(C)(=O)=O | 37.3
CC([CH]S(C)(=O)=O)CCN: CC([CH-]S(C)(=O)=O)CCN | 45.4
[CH2]S(=O)(=O)CC(C)CCN: [CH2-]S(=O)(=O)CC(C)CCN | 53.7
N#Cc1cncc(C[NH])c1: N#Cc1cncc(C[NH-])c1 | 37.1
CC(C)C1=N[N]N=C1: CC(C)c1cn[n-]n1 | 76.1
CC1C=CCC[C]1C(=O)O: CC1C=CCC[C-]1C(=O)O | 37.7
CC1C=CCCC1C([O])=O: CC1C=CCCC1C(=O)[O-] | 79.9
[CH2]C(=O)NC=CCCc1ccccc1: [CH2-]C(=O)NC=CCCc1ccccc1 | 41.6
CC(=O)[N]C=CCCc1ccccc1: CC(=O)[N-]C=CCCc1ccccc1 | 57.1
NCC([O])C=Cc1ccncc1: NCC([O-])C=Cc1ccncc1 | 61.7
CC(=O)OCOP([O])(=O)OP(=O)(O)O: CC(=O)OCOP(=O)([O-])OP(=O)(O)O | 129.3
CC(=O)OCOP(=O)(O)OP([O])(=O)O: CC(=O)OCOP(=O)(O)OP(=O)([O-])O | 125.6
[C]#Cc1cnccc1C(=O)OC: [C-]#Cc1cnccc1C(=O)OC | 82.6
[C]#Cc1cccc(C(=O)O)n1: [C-]#Cc1cccc(C(=O)O)n1 | 90.8
C#Cc1cccc(C([O])=O)n1: C#Cc1cccc(C(=O)[O-])n1 | 84.7